Conformers (calculated, gas phase, atoms numbered as in the SMILES, hydrogens last, from a machine-learned potential, ±0.4 kJ/mol)

NC(=O)C[C@H](O)CC(F)(F)F

conformer	shape	relative energy (kJ/mol)
1	H12-N1-C2-O3 1°; N1-C2-C4-C5 -156°; C2-C4-C5-O6 -62°; C4-C5-O6-H17 54°; C4-C5-C7-C8 -70°; hydrogen bond O6-H···O3 1.92 Å	0.0
2	H12-N1-C2-O3 -164°; N1-C2-C4-C5 -67°; C2-C4-C5-O6 72°; C4-C5-O6-H17 -178°; C4-C5-C7-C8 -166°; hydrogen bond N1-H···O6 2.19 Å	5.6
3	H12-N1-C2-O3 179°; N1-C2-C4-C5 -169°; C2-C4-C5-O6 -61°; C4-C5-O6-H17 61°; C4-C5-C7-C8 -167°; hydrogen bond O6-H···O3 2.00 Å	5.7
4	H12-N1-C2-O3 -178°; N1-C2-C4-C5 154°; C2-C4-C5-O6 64°; C4-C5-O6-H17 -55°; C4-C5-C7-C8 -166°; hydrogen bond O6-H···O3 2.00 Å	7.7
5	H12-N1-C2-O3 -3°; N1-C2-C4-C5 39°; C2-C4-C5-O6 -70°; C4-C5-O6-H17 -179°; C4-C5-C7-C8 -168°; hydrogen bond N1-H···O6 2.05 Å	7.9

NC(=O)C[C@H](O)CC1CC1

conformer	shape	relative energy (kJ/mol)
1	H11-N1-C2-O3 4°; N1-C2-C4-C5 -158°; C2-C4-C5-O6 -62°; C4-C5-O6-H16 55°; C4-C5-C7-C8 -65°; hydrogen bond O6-H···O3 1.96 Å	0.0
2	H11-N1-C2-O3 -166°; N1-C2-C4-C5 -61°; C2-C4-C5-O6 71°; C4-C5-O6-H16 -168°; C4-C5-C7-C8 -179°; hydrogen bond N1-H···O6 2.10 Å	1.7
3	H11-N1-C2-O3 -2°; N1-C2-C4-C5 39°; C2-C4-C5-O6 -70°; C4-C5-O6-H16 -169°; C4-C5-C7-C8 180°; hydrogen bond N1-H···O6 2.02 Å	2.0
4	H11-N1-C2-O3 -175°; N1-C2-C4-C5 143°; C2-C4-C5-O6 65°; C4-C5-O6-H16 -52°; C4-C5-C7-C8 -59°; hydrogen bond O6-H···O3 1.98 Å	2.9
5	H11-N1-C2-O3 177°; N1-C2-C4-C5 -158°; C2-C4-C5-O6 -64°; C4-C5-O6-H16 57°; C4-C5-C7-C8 52°; hydrogen bond O6-H···O3 1.98 Å	4.3